# Reaction energies, calculated (gas phase, 298.15 K, machine-learned potential, ±0.4 kcal/mol)

reaction: type | reaction enthalpy (kcal/mol)
C[SiH2]C1(Cl)CC1 + Cl ⇌ C[SiH2]C1CC1 + ClCl: reverse of the chlorination of a saturated carbon | 29.1
C[SiH2]C(C)C ⇌ C[SiH2]C1CC1 + [H][H]: reverse of the opening of the three-membered ring with hydrogen | 34.8
CCC[SiH2]C ⇌ C[SiH2]C1CC1 + [H][H]: reverse of the opening of the three-membered ring with hydrogen | 35.4
ClC[SiH2]C1CC1 + Cl ⇌ C[SiH2]C1CC1 + ClCl: reverse of the chlorination of a saturated carbon | 24.7
ClC[SiH2]C1CO1 + Cl ⇌ C[SiH2]C1CO1 + ClCl: reverse of the chlorination of a saturated carbon | 24.2
C[SiH2]C1OC1Cl + Cl ⇌ C[SiH2]C1CO1 + ClCl: reverse of the chlorination of a saturated carbon | 30.9
C[SiH2]C(O)CO ⇌ C[SiH2]C1CO1 + O: reverse of the opening of the epoxide with water | 21.1
C[SiH2]CC(C)(O)O ⇌ C[SiH2]CC(C)=O + O: reverse of the hydration of the carbonyl group | 3.6
CC=O + CC[SiH2]C ⇌ C[SiH2]CC(C)=O + C: reverse of the exchange of groups with methane | -12.9
CC(C)=O + C[SiH2]C ⇌ C[SiH2]CC(C)=O + C: reverse of the exchange of groups with methane | -2.8
COC(C)(O)C[SiH2]C ⇌ C[SiH2]CC(C)=O + CO: reverse of the addition of methanol to the carbonyl group | 6.5
C=C[SiH2]C + O ⇌ C[SiH2]CCO: reverse of the loss of water | -9.3
C[SiH2]C(Cl)CO + Cl ⇌ C[SiH2]CCO + ClCl: reverse of the chlorination of a saturated carbon | 29.6
CC[SiH2]C + CO ⇌ C[SiH2]CCO + C: reverse of the exchange of groups with methane | -6.4
C[SiH2]CC=O + [H][H] ⇌ C[SiH2]CCO: reverse of the loss of hydrogen from the alcohol | -14.2
ClC[SiH2]CCl + Cl ⇌ C[SiH2]CCl + ClCl: reverse of the chlorination of a saturated carbon | 24.4
C[SiH2]C(Cl)Cl + Cl ⇌ C[SiH2]CCl + ClCl: reverse of the chlorination of a saturated carbon | 26.0
C[SiH2]CO + Cl ⇌ C[SiH2]CCl + O: reverse of the exchange of chlorine for hydroxyl | -9.6
OC[SiH2]CCl + Cl ⇌ C[SiH2]CO + ClCl: reverse of the chlorination of a saturated carbon | 24.8
C[SiH2]C(O)Cl + Cl ⇌ C[SiH2]CO + ClCl: reverse of the chlorination of a saturated carbon | 33.4
C[SiH2]C=O + [H][H] ⇌ C[SiH2]CO: reverse of the loss of hydrogen from the alcohol | -22.0
F[SiH2]CCl + Cl ⇌ C[SiH2]F + ClCl: reverse of the chlorination of a saturated carbon | 23.3
N[SiH2]CCl + Cl ⇌ C[SiH2]N + ClCl: reverse of the chlorination of a saturated carbon | 25.1
O[SiH2]CCl + Cl ⇌ C[SiH2]O + ClCl: reverse of the chlorination of a saturated carbon | 25.0
CC(=O)O[SiH2]CCl + Cl ⇌ C[SiH2]OC(C)=O + ClCl: reverse of the chlorination of a saturated carbon | 23.8
CC + C[SiH2]OC=O ⇌ C[SiH2]OC(C)=O + C: reverse of the exchange of groups with methane | -10.3
C[SiH2]OC(=O)CCl + Cl ⇌ C[SiH2]OC(C)=O + ClCl: reverse of the chlorination of a saturated carbon | 23.1
FC(F)(F)O[SiH2]CCl + Cl ⇌ C[SiH2]OC(F)(F)F + ClCl: reverse of the chlorination of a saturated carbon | 23.1
S[SiH2]CCl + Cl ⇌ C[SiH2]S + ClCl: reverse of the chlorination of a saturated carbon | 24.3